Geometry (calculated, isolated molecules, Å, at the energy minimum)

31
C13H13N5
C 2.781 -0.227 0.865
H -3.587 -1.070 -2.683
C -2.289 -0.149 0.289
H -0.376 0.842 -1.034
H -3.335 1.144 1.643
C 2.242 1.035 1.156
H -1.445 -0.291 0.949
H 1.320 0.843 -1.514
N -4.445 0.863 -0.063
N 3.913 -0.644 1.416
C 0.969 1.490 0.515
H 2.688 -1.170 -1.040
N 2.865 1.835 2.009
H -5.378 0.407 -1.836
H 0.630 -2.518 -1.494
C -2.331 -0.789 -0.953
C -3.355 0.650 0.680
C 2.117 -1.168 -0.098
C -3.482 -0.589 -1.720
C -1.277 -1.684 -1.432
N 4.544 0.159 2.270
H 2.160 -2.173 0.317
C -4.489 0.238 -1.243
C 3.995 1.342 2.525
H 0.168 1.428 1.254
C 0.030 -1.699 -1.109
H -1.595 -2.452 -2.124
H 1.070 2.539 0.236
C 0.629 0.628 -0.687
N 0.731 -0.785 -0.318
H 4.533 1.965 3.225
SMILES: C(=C/N1CCc2ncnnc2C1)/c1ccncc1

23
C9H10O3S
H -2.386 3.636 -3.103
O 0.051 -1.616 -0.618
S -3.403 1.827 -1.880
H -1.013 2.027 -1.534
H 1.402 -3.099 -0.476
H -4.019 4.006 -2.526
C -1.485 0.022 -1.192
C -3.066 3.556 -2.260
C -1.803 1.285 -1.508
H 1.433 -2.840 4.101
O 0.841 0.476 -0.907
C 1.723 -1.755 1.129
H 2.744 -0.449 3.955
H 2.094 -1.519 -0.936
H -2.660 4.067 -1.392
H -2.213 -0.775 -1.147
C 1.688 -2.217 3.264
H 2.763 0.140 1.265
C 1.391 -2.030 -0.285
O 1.307 -2.677 2.046
C -0.083 -0.303 -0.897
C 2.356 -0.728 1.752
C 2.335 -1.032 3.149
SMILES: CS/C=C/C(=O)OCc1ccco1

23
C9H10O3S
C 1.748 1.292 -1.464
C 1.666 0.405 -3.510
O 3.010 0.889 -1.794
H -1.338 -1.955 2.956
O -0.828 0.864 0.259
C -3.817 -2.020 2.274
O 1.340 0.884 0.890
H 0.784 -0.906 2.525
H 0.743 2.586 -0.127
C -0.087 -0.603 1.964
C 1.574 1.887 -0.121
C 0.069 0.440 0.954
H -0.170 1.213 -2.467
S -2.771 -0.836 1.398
C 0.888 1.018 -2.478
H 1.327 0.051 -4.467
C -1.277 -1.185 2.197
H -3.848 -1.800 3.338
H -3.478 -3.039 2.107
C 2.936 0.353 -3.039
H 3.860 -0.011 -3.449
H -4.817 -1.910 1.862
H 2.487 2.384 0.192
SMILES: CS/C=C\C(=O)OCc1ccco1